**Conformers (calculated, isolated molecules, atoms numbered as in the SMILES, hydrogens last, machine-learned potential, ±0.004 eV)**

C=C[C@@H](OC/C=C\S)c1ccco1:

conformer: shape | relative energy (eV)
1: C1-C2-C3-O4 -3°; C2-C3-O4-C5 -172°; C3-O4-C5-C6 -177°; O4-C5-C6-C7 72°; C6-C7-S8-H22 -17° | 0.000
2: C1-C2-C3-O4 129°; C2-C3-O4-C5 -171°; C3-O4-C5-C6 61°; O4-C5-C6-C7 -110°; C6-C7-S8-H22 9° | 0.014
3: C1-C2-C3-O4 121°; C2-C3-O4-C5 180°; C3-O4-C5-C6 -87°; O4-C5-C6-C7 138°; C6-C7-S8-H22 -156° | 0.025
4: C1-C2-C3-O4 122°; C2-C3-O4-C5 -176°; C3-O4-C5-C6 177°; O4-C5-C6-C7 -142°; C6-C7-S8-H22 157° | 0.050
5: C1-C2-C3-O4 122°; C2-C3-O4-C5 -176°; C3-O4-C5-C6 173°; O4-C5-C6-C7 144°; C6-C7-S8-H22 -161° | 0.053

C=C[C@@H](OC/C=C\S)c1cccs1:

1: C1-C2-C3-O4 0°; C2-C3-O4-C5 -170°; C3-O4-C5-C6 71°; O4-C5-C6-C7 -120°; C6-C7-S8-H22 8° | 0.000
2: C1-C2-C3-O4 -1°; C2-C3-O4-C5 -170°; C3-O4-C5-C6 177°; O4-C5-C6-C7 73°; C6-C7-S8-H22 -15° | 0.006
3: C1-C2-C3-O4 115°; C2-C3-O4-C5 -178°; C3-O4-C5-C6 56°; O4-C5-C6-C7 46°; C6-C7-S8-H22 -9° | 0.021
4: C1-C2-C3-O4 124°; C2-C3-O4-C5 -169°; C3-O4-C5-C6 74°; O4-C5-C6-C7 -123°; C6-C7-S8-H22 175° | 0.023

C=C[C@@H](OC/C=C/SC)C(=O)OC:

1: C1-C2-C3-O4 134°; C2-C3-O4-C5 -165°; C3-O4-C5-C6 -71°; O4-C5-C6-C7 110°; C6-C7-S8-C9 147° | 0.000
2: C1-C2-C3-O4 2°; C2-C3-O4-C5 -166°; C3-O4-C5-C6 -177°; O4-C5-C6-C7 1°; C6-C7-S8-C9 -149° | 0.087
3: C1-C2-C3-O4 133°; C2-C3-O4-C5 -174°; C3-O4-C5-C6 174°; O4-C5-C6-C7 122°; C6-C7-S8-C9 151° | 0.093
4: C1-C2-C3-O4 130°; C2-C3-O4-C5 -175°; C3-O4-C5-C6 172°; O4-C5-C6-C7 -3°; C6-C7-S8-C9 -147° | 0.098
5: C1-C2-C3-O4 133°; C2-C3-O4-C5 -168°; C3-O4-C5-C6 79°; O4-C5-C6-C7 10°; C6-C7-S8-C9 146° | 0.113